Geometry (calculated, gas phase, Å, at the energy minimum):

40
C13H16F2N2O6S
H -0.742 -1.139 -1.815
C 1.132 -0.514 -1.370
C -1.001 -3.347 2.339
H 0.478 -0.153 -3.436
C 1.042 -4.649 3.718
C 0.673 -2.607 0.754
H 0.608 -4.004 4.483
O 1.350 -3.916 2.546
F -2.746 -1.638 -1.603
O -0.513 3.002 0.772
H 1.985 -5.050 4.073
H -1.289 -3.884 3.228
C 0.322 -3.304 1.913
O 0.850 6.254 -1.102
H -2.475 -0.124 -0.352
N 0.009 -1.251 -1.155
C -0.235 4.201 0.090
H 1.558 2.077 -0.402
H 2.093 0.475 -3.017
C -2.678 -1.193 -0.299
H -1.114 4.594 -0.428
O 2.087 -0.449 -0.623
H 0.356 -5.469 3.499
H 1.703 -2.589 0.441
C -0.305 -1.947 0.033
C -1.972 -2.673 1.602
C 0.889 4.064 -0.909
N 1.437 5.052 -1.508
H 2.376 2.832 -1.810
C -1.644 -1.969 0.456
H 1.340 6.903 -1.613
O 0.292 2.570 -3.641
S 0.317 1.888 -2.387
H -2.999 -2.689 1.933
H 0.056 4.942 0.832
C 1.086 0.299 -2.651
C 1.438 2.720 -1.273
H -0.930 2.406 0.140
F -3.907 -1.367 0.232
O -0.925 1.647 -1.688

Structure: COc1ccc(C(F)F)c(NC(=O)CS(=O)(=O)C/C(CO)=N/O)c1